# Computed conformers (isolated molecules, atoms numbered as in the SMILES, hydrogens last, ±0.1 kcal/mol)

## CC1(C)CCC[C@@H]2[C@H](C1)[C@H](CO)CCSN2C(C)(C)C

{"conformer": "1", "shape": "C8-C10-C11-O12 58°; C10-C11-O12-H40 65°; S15-N16-C17-C18 64°", "relative_energy_kcal_per_mol": 0.00}
{"conformer": "2", "shape": "C8-C10-C11-O12 170°; C10-C11-O12-H40 79°; S15-N16-C17-C18 -179°", "relative_energy_kcal_per_mol": 1.11}
{"conformer": "3", "shape": "C8-C10-C11-O12 -71°; C10-C11-O12-H40 73°; S15-N16-C17-C18 -179°", "relative_energy_kcal_per_mol": 1.93}
{"conformer": "4", "shape": "C8-C10-C11-O12 58°; C10-C11-O12-H40 178°; S15-N16-C17-C18 132°", "relative_energy_kcal_per_mol": 2.96}
{"conformer": "5", "shape": "C8-C10-C11-O12 169°; C10-C11-O12-H40 174°; S15-N16-C17-C18 23°", "relative_energy_kcal_per_mol": 3.59}

## CP(C)CNC(=O)C[Si](C)(C)C

{"conformer": "1", "shape": "C1-P2-C4-N5 50°; P2-C4-N5-C6 101°; C4-N5-C6-O7 -4°; N5-C6-C8-Si9 98°; C6-C8-Si9-C10 -69°", "relative_energy_kcal_per_mol": 0.00}
{"conformer": "2", "shape": "C1-P2-C4-N5 -178°; P2-C4-N5-C6 102°; C4-N5-C6-O7 4°; N5-C6-C8-Si9 96°; C6-C8-Si9-C10 176°", "relative_energy_kcal_per_mol": 0.06}
{"conformer": "3", "shape": "C1-P2-C4-N5 -53°; P2-C4-N5-C6 -99°; C4-N5-C6-O7 -1°; N5-C6-C8-Si9 97°; C6-C8-Si9-C10 55°", "relative_energy_kcal_per_mol": 0.31}
{"conformer": "4", "shape": "C1-P2-C4-N5 -51°; P2-C4-N5-C6 106°; C4-N5-C6-O7 -2°; N5-C6-C8-Si9 136°; C6-C8-Si9-C10 -165°", "relative_energy_kcal_per_mol": 0.51}
{"conformer": "5", "shape": "C1-P2-C4-N5 77°; P2-C4-N5-C6 -137°; C4-N5-C6-O7 2°; N5-C6-C8-Si9 -117°; C6-C8-Si9-C10 -75°", "relative_energy_kcal_per_mol": 0.58}

## C=CC[C@@](N)(O)CC1CC1

{"conformer": "1", "shape": "C1-C2-C3-C4 125°; C2-C3-C4-N5 66°; C3-C4-N5-H16 62°; C3-C4-O6-H18 74°; C3-C4-C7-C8 -59°", "relative_energy_kcal_per_mol": 0.00}
{"conformer": "2", "shape": "C1-C2-C3-C4 106°; C2-C3-C4-N5 -65°; C3-C4-N5-H16 177°; C3-C4-O6-H18 -70°; C3-C4-C7-C8 179°", "relative_energy_kcal_per_mol": 0.16}
{"conformer": "3", "shape": "C1-C2-C3-C4 -102°; C2-C3-C4-N5 -58°; C3-C4-N5-H16 -179°; C3-C4-O6-H18 -46°; C3-C4-C7-C8 -53°", "relative_energy_kcal_per_mol": 0.88}
{"conformer": "4", "shape": "C1-C2-C3-C4 -113°; C2-C3-C4-N5 -173°; C3-C4-N5-H16 -179°; C3-C4-O6-H18 67°; C3-C4-C7-C8 179°", "relative_energy_kcal_per_mol": 0.97}
{"conformer": "5", "shape": "C1-C2-C3-C4 105°; C2-C3-C4-N5 -66°; C3-C4-N5-H16 172°; C3-C4-O6-H18 -70°; C3-C4-C7-C8 168°", "relative_energy_kcal_per_mol": 1.05}

## CS(=O)(=O)[C@@H]1N[C@@H]1C1CCC1

{"conformer": "1", "shape": "C1-S2-C5-N6 -97°; N6-C7-C8-C9 -162°", "relative_energy_kcal_per_mol": 0.00}
{"conformer": "2", "shape": "C1-S2-C5-N6 139°; N6-C7-C8-C9 81°", "relative_energy_kcal_per_mol": 0.59}
{"conformer": "3", "shape": "C1-S2-C5-N6 -97°; N6-C7-C8-C9 96°", "relative_energy_kcal_per_mol": 1.12}
{"conformer": "4", "shape": "C1-S2-C5-N6 137°; N6-C7-C8-C9 -175°", "relative_energy_kcal_per_mol": 1.32}
{"conformer": "5", "shape": "C1-S2-C5-N6 -92°; N6-C7-C8-C9 18°", "relative_energy_kcal_per_mol": 1.76}

## CO[C@@H](CO)C[C@H]1CO1

{"conformer": "1", "shape": "C1-O2-C3-C4 54°; O2-C3-C4-O5 47°; C3-C4-O5-H16 72°; O2-C3-C6-C7 -61°; C3-C6-C7-C8 -150°; hydrogen bond O5-H···O9 1.93 Å", "relative_energy_kcal_per_mol": 0.00}
{"conformer": "2", "shape": "C1-O2-C3-C4 82°; O2-C3-C4-O5 60°; C3-C4-O5-H16 -47°; O2-C3-C6-C7 -179°; C3-C6-C7-C8 -135°", "relative_energy_kcal_per_mol": 0.29}
{"conformer": "3", "shape": "C1-O2-C3-C4 159°; O2-C3-C4-O5 60°; C3-C4-O5-H16 -54°; O2-C3-C6-C7 175°; C3-C6-C7-C8 -137°", "relative_energy_kcal_per_mol": 0.39}
{"conformer": "4", "shape": "C1-O2-C3-C4 81°; O2-C3-C4-O5 55°; C3-C4-O5-H16 -45°; O2-C3-C6-C7 62°; C3-C6-C7-C8 91°; hydrogen bond O5-H···O2 2.30 Å", "relative_energy_kcal_per_mol": 0.88}
{"conformer": "5", "shape": "C1-O2-C3-C4 81°; O2-C3-C4-O5 59°; C3-C4-O5-H16 -47°; O2-C3-C6-C7 179°; C3-C6-C7-C8 96°", "relative_energy_kcal_per_mol": 0.88}

## C[C@@H](c1ccccc1)c1c(F)cccc1N(C)C(F)F

{"conformer": "1", "shape": "C1-C2-C3-C4 5°; C1-C2-C9-C10 115°; C14-C15-N16-C17 -60°; C15-N16-C18-F19 167°", "relative_energy_kcal_per_mol": 0.00}
{"conformer": "2", "shape": "C1-C2-C3-C4 92°; C1-C2-C9-C10 -43°; C14-C15-N16-C17 33°; C15-N16-C18-F19 88°", "relative_energy_kcal_per_mol": 0.69}
{"conformer": "3", "shape": "C1-C2-C3-C4 -101°; C1-C2-C9-C10 -38°; C14-C15-N16-C17 48°; C15-N16-C18-F19 -162°", "relative_energy_kcal_per_mol": 0.79}
{"conformer": "4", "shape": "C1-C2-C3-C4 -172°; C1-C2-C9-C10 108°; C14-C15-N16-C17 72°; C15-N16-C18-F19 -50°", "relative_energy_kcal_per_mol": 1.19}
{"conformer": "5", "shape": "C1-C2-C3-C4 -171°; C1-C2-C9-C10 109°; C14-C15-N16-C17 71°; C15-N16-C18-F19 -168°", "relative_energy_kcal_per_mol": 3.16}